Bond dissociation enthalpy by substituent (computed, isolated molecules, 298.15 K, ±2 kJ/mol):

substituent: molecule | product | bond dissociation enthalpy (kJ/mol)
- phenyl: NCC1CCN(c2ccccc2)C1 | NCC1[CH]N(c2ccccc2)CC1 + [H] | 372.4
- tert-butyl: CC(C)(C)N1CCC(CN)C1 | CC(C)(C)N1[CH]C(CN)CC1 + [H] | 372.8
- aminomethyl: NCC1CCN(CN)C1 | NCC1[CH]N(CN)CC1 + [H] | 375.9
- dimethylamino: CN(C)N1CCC(CN)C1 | CN(C)N1[CH]C(CN)CC1 + [H] | 377.9
- H: NCC1CCNC1 | NCC1[CH]NCC1 + [H] | 378.5
- methyl: CN1CCC(CN)C1 | CN1[CH]C(CN)CC1 + [H] | 379.4
- hydroxymethyl: NCC1CCN(CO)C1 | NCC1[CH]N(CO)CC1 + [H] | 379.8
- cyclopropyl: NCC1CCN(C2CC2)C1 | NCC1[CH]N(C2CC2)CC1 + [H] | 380.7
- carbamoyl: NCC1CCN(C(N)=O)C1 | NCC1[CH]N(C(N)=O)CC1 + [H] | 381.6
- nitro: NCC1CCN([N+](=O)[O-])C1 | NCC1[CH]N([N+](=O)[O-])CC1 + [H] | 383.1
- benzyl: NCC1CCN(Cc2ccccc2)C1 | NCC1[CH]N(Cc2ccccc2)CC1 + [H] | 383.3
- methoxycarbonyl: COC(=O)N1CCC(CN)C1 | COC(=O)N1[CH]C(CN)CC1 + [H] | 383.7
- amino: NCC1CCN(N)C1 | NCC1[CH]N(N)CC1 + [H] | 384.1
- mercapto: NCC1CCN(S)C1 | NCC1[CH]N(S)CC1 + [H] | 384.2
- carboxy: NCC1CCN(C(=O)O)C1 | NCC1[CH]N(C(=O)O)CC1 + [H] | 387.0
- methoxy: CON1CCC(CN)C1 | CON1[CH]C(CN)CC1 + [H] | 388.2
- cyano: N#CN1CCC(CN)C1 | N#CN1[CH]C(CN)CC1 + [H] | 388.3
- methylsulfonyl: CS(=O)(=O)N1CCC(CN)C1 | CS(=O)(=O)N1[CH]C(CN)CC1 + [H] | 388.7
- trifluoromethyl: NCC1CCN(C(F)(F)F)C1 | NCC1[CH]N(C(F)(F)F)CC1 + [H] | 390.8
- acetoxy: CC(=O)ON1CCC(CN)C1 | CC(=O)ON1[CH]C(CN)CC1 + [H] | 392.1

- vinyl: C=CCNC(=O)c1ccccc1 | C=C[CH]NC(=O)c1ccccc1 + [H] | 330.9
- formyl: O=CCNC(=O)c1ccccc1 | O=C[CH]NC(=O)c1ccccc1 + [H] | 332.8
- acetyl: CC(=O)CNC(=O)c1ccccc1 | CC(=O)[CH]NC(=O)c1ccccc1 + [H] | 339.7
- ethynyl: C#CCNC(=O)c1ccccc1 | C#C[CH]NC(=O)c1ccccc1 + [H] | 343.0
- carboxy: O=C(O)CNC(=O)c1ccccc1 | O=C(O)[CH]NC(=O)c1ccccc1 + [H] | 349.4
- methoxycarbonyl: COC(=O)CNC(=O)c1ccccc1 | COC(=O)[CH]NC(=O)c1ccccc1 + [H] | 351.0
- cyano: N#CCNC(=O)c1ccccc1 | N#C[CH]NC(=O)c1ccccc1 + [H] | 352.2
- nitro: O=C(NC[N+](=O)[O-])c1ccccc1 | O=C(N[CH][N+](=O)[O-])c1ccccc1 + [H] | 365.7
- methylthio: CSCNC(=O)c1ccccc1 | CS[CH]NC(=O)c1ccccc1 + [H] | 381.3
- acetamido: CC(=O)NCNC(=O)c1ccccc1 | CC(=O)N[CH]NC(=O)c1ccccc1 + [H] | 381.5
- cyclopropyl: O=C(NCC1CC1)c1ccccc1 | O=C(N[CH]C1CC1)c1ccccc1 + [H] | 383.9
- aminomethyl: NCCNC(=O)c1ccccc1 | NC[CH]NC(=O)c1ccccc1 + [H] | 384.1
- methyl: CCNC(=O)c1ccccc1 | C[CH]NC(=O)c1ccccc1 + [H] | 386.9
- methylsulfonyl: CS(=O)(=O)CNC(=O)c1ccccc1 | CS(=O)(=O)[CH]NC(=O)c1ccccc1 + [H] | 388.5
- ethyl: CCCNC(=O)c1ccccc1 | CC[CH]NC(=O)c1ccccc1 + [H] | 388.6
- hydroxymethyl: O=C(NCCO)c1ccccc1 | O=C(N[CH]CO)c1ccccc1 + [H] | 389.6
- amino: NCNC(=O)c1ccccc1 | N[CH]NC(=O)c1ccccc1 + [H] | 389.6
- tert-butyl: CC(C)(C)CNC(=O)c1ccccc1 | CC(C)(C)[CH]NC(=O)c1ccccc1 + [H] | 393.7
- methoxy: COCNC(=O)c1ccccc1 | CO[CH]NC(=O)c1ccccc1 + [H] | 394.3
- fluoro: O=C(NCF)c1ccccc1 | O=C(N[CH]F)c1ccccc1 + [H] | 412.0

- bromo: NCCCBr | NC[CH]CBr + [H] | 404.6
- silyl: NCCC[SiH3] | NC[CH]C[SiH3] + [H] | 405.7
- mercapto: NCCCS | NC[CH]CS + [H] | 410.1
- chloro: NCCCCl | NC[CH]CCl + [H] | 411.8
- isopropyl: CC(C)CCCN | CC(C)C[CH]CN + [H] | 413.3
- H: CCCN | C[CH]CN + [H] | 414.7
- vinyl: C=CCCCN | C=CC[CH]CN + [H] | 415.6
- nitro: NCCC[N+](=O)[O-] | NC[CH]C[N+](=O)[O-] + [H] | 415.7
- cyclopropyl: NCCCC1CC1 | NC[CH]CC1CC1 + [H] | 415.7
- 4-aminophenyl: NCCCc1ccc(N)cc1 | NC[CH]Cc1ccc(N)cc1 + [H] | 416.0
- 4-methylphenyl: Cc1ccc(CCCN)cc1 | Cc1ccc(C[CH]CN)cc1 + [H] | 416.2
- methylperoxy: COOCCCN | COOC[CH]CN + [H] | 417.1
- phosphono: NCCCP(=O)(O)O | NC[CH]CP(=O)(O)O + [H] | 417.5
- amino: NCCCN | NC[CH]CN + [H] | 417.6
- formyl: NCCCC=O | NC[CH]CC=O + [H] | 419.3
- fluoro: NCCCF | NC[CH]CF + [H] | 419.8
- methoxycarbonyl: COC(=O)CCCN | COC(=O)C[CH]CN + [H] | 420.1
- ethynyl: C#CCCCN | C#CC[CH]CN + [H] | 420.1
- acetyl: CC(=O)CCCN | CC(=O)C[CH]CN + [H] | 420.4
- cyano: N#CCCCN | N#CC[CH]CN + [H] | 423.0